Conformers, calculated (gas phase, atoms numbered as in the SMILES, hydrogens last, machine-learned potential, ±0.1 kcal/mol):

C#CCC[C@@H](O)[C@@H]1CO1

conformer: shape, energy above the lowest (kcal/mol)
- 1: C2-C3-C4-C5 65°; C3-C4-C5-O6 64°; C4-C5-O6-H16 169°; C4-C5-C7-C8 -89°; hydrogen bond O6-H···O9 2.25 Å, 0.00
- 2: C2-C3-C4-C5 179°; C3-C4-C5-O6 61°; C4-C5-O6-H16 167°; C4-C5-C7-C8 -88°; hydrogen bond O6-H···O9 2.22 Å, 0.35
- 3: C2-C3-C4-C5 -80°; C3-C4-C5-O6 -60°; C4-C5-O6-H16 170°; C4-C5-C7-C8 -94°; hydrogen bond O6-H···O9 2.21 Å, 0.78
- 4: C2-C3-C4-C5 -57°; C3-C4-C5-O6 180°; C4-C5-O6-H16 167°; C4-C5-C7-C8 -86°; hydrogen bond O6-H···O9 2.20 Å, 1.24
- 5: C2-C3-C4-C5 77°; C3-C4-C5-O6 171°; C4-C5-O6-H16 164°; C4-C5-C7-C8 -85°; hydrogen bond O6-H···O9 2.14 Å, 1.62

C#CCC[C@@H](O)[C@H]1CO1

- 1: C2-C3-C4-C5 65°; C3-C4-C5-O6 63°; C4-C5-O6-H16 180°; C4-C5-C7-C8 104°, 0.00
- 2: C2-C3-C4-C5 179°; C3-C4-C5-O6 58°; C4-C5-O6-H16 79°; C4-C5-C7-C8 -154°; hydrogen bond O6-H···O9 2.20 Å, 0.16
- 3: C2-C3-C4-C5 -59°; C3-C4-C5-O6 179°; C4-C5-O6-H16 179°; C4-C5-C7-C8 104°, 0.44
- 4: C2-C3-C4-C5 178°; C3-C4-C5-O6 60°; C4-C5-O6-H16 176°; C4-C5-C7-C8 104°, 0.55
- 5: C2-C3-C4-C5 -55°; C3-C4-C5-O6 175°; C4-C5-O6-H16 73°; C4-C5-C7-C8 -148°, 0.74

N[C@@](CC(F)F)(NCO)c1noc(Sc2nnno2)n1

- 1: H21-N1-C2-C3 79°; N1-C2-C3-C4 67°; C2-C3-C4-F5 -156°; N1-C2-N7-C8 70°; C2-N7-C8-O9 -82°; hydrogen bond N1-H···O9 2.19 Å, 0.00
- 2: H21-N1-C2-C3 53°; N1-C2-C3-C4 -68°; C2-C3-C4-F5 174°; N1-C2-N7-C8 169°; C2-N7-C8-O9 66°, 0.94
- 3: H21-N1-C2-C3 74°; N1-C2-C3-C4 -64°; C2-C3-C4-F5 55°; N1-C2-N7-C8 57°; C2-N7-C8-O9 -87°; hydrogen bond O9-H···N1 2.19 Å, 1.72
- 4: H21-N1-C2-C3 178°; N1-C2-C3-C4 -178°; C2-C3-C4-F5 -162°; N1-C2-N7-C8 -70°; C2-N7-C8-O9 163°, 3.13
- 5: H21-N1-C2-C3 70°; N1-C2-C3-C4 -69°; C2-C3-C4-F5 -82°; N1-C2-N7-C8 -176°; C2-N7-C8-O9 93°, 3.19

CC[C@@](C)(COC(F)(F)F)[C@@]1(C(=O)OC)C[C@@H]1S(N)(=O)=O

- 1: C1-C2-C3-C4 -61°; C2-C3-C5-O6 56°; C3-C5-O6-C7 179°; C5-O6-C7-F8 178°; C2-C3-C11-C12 80°; hydrogen bond N19-H···O13 2.19 Å, 0.00
- 2: C1-C2-C3-C4 62°; C2-C3-C5-O6 -64°; C3-C5-O6-C7 166°; C5-O6-C7-F8 177°; C2-C3-C11-C12 -41°, 1.22
- 3: C1-C2-C3-C4 -50°; C2-C3-C5-O6 -179°; C3-C5-O6-C7 -169°; C5-O6-C7-F8 -178°; C2-C3-C11-C12 -47°, 1.62
- 4: C1-C2-C3-C4 62°; C2-C3-C5-O6 -62°; C3-C5-O6-C7 176°; C5-O6-C7-F8 179°; C2-C3-C11-C12 -41°, 2.24
- 5: C1-C2-C3-C4 -175°; C2-C3-C5-O6 -59°; C3-C5-O6-C7 179°; C5-O6-C7-F8 60°; C2-C3-C11-C12 50°, 3.39

CC(C)(C)/C=N/Cc1ccc(C#N)cc1

- 1: C1-C2-C5-N6 -1°; C5-N6-C7-C8 124°; N6-C7-C8-C9 38°, 0.00
- 2: C1-C2-C5-N6 4°; C5-N6-C7-C8 128°; N6-C7-C8-C9 -147°, 0.01
- 3: C1-C2-C5-N6 120°; C5-N6-C7-C8 122°; N6-C7-C8-C9 157°, 0.25

CN(C)CC(=O)CF

- 1: C1-N2-C4-C5 -159°; N2-C4-C5-O6 -111°; C4-C5-C7-F8 28°, 0.00
- 2: C1-N2-C4-C5 -73°; N2-C4-C5-O6 144°; C4-C5-C7-F8 -173°, 0.13
- 3: C1-N2-C4-C5 167°; N2-C4-C5-O6 3°; C4-C5-C7-F8 3°, 0.24
- 4: C1-N2-C4-C5 66°; N2-C4-C5-O6 0°; C4-C5-C7-F8 0°, 0.30
- 5: C1-N2-C4-C5 65°; N2-C4-C5-O6 0°; C4-C5-C7-F8 180°, 2.44